Enthalpies of isomers (calculated, isolated molecules, 298.15 K, ±0.011 eV)

**C11H23N**

isomer	ΔH relative to the lowest isomer listed (eV)
CC(C)[C@H]1CNC[C@@H]1C(C)(C)C	0.000
CC(C)[C@H]1CNC[C@H]1C(C)(C)C	0.246

**C15H14ClF3NP**

isomer	ΔH relative to the lowest isomer listed (eV)
C#Cc1cc2c(c(C(F)(F)F)c1C=C)NC[C@H]2[P@](C)CCl	0.000
C#Cc1cc2c(c(C(F)(F)F)c1C=C)NC[C@H]2[P@@](C)CCl	0.017